Calculated positions (Å), relaxed molecules. Atoms in no particular order

atom  x (Å)   y (Å)   z (Å)
C1    -1.227  -0.026  -1.712
H2    0.571   -0.448  3.655
C3    -0.447  -1.005  -1.240
H4    1.205   1.043   -0.947
N5    0.842   0.175   2.907
C6    2.139   0.377   0.864
H7    -1.081  1.032   -1.548
H8    -3.836  -0.495  -0.801
H9    3.411   1.550   -0.342
C10   0.967   0.452   -0.060
C11   1.940   -0.406  2.131
H12   -3.778  1.140   -1.545
H13   -0.661  -2.034  -1.493
C14   3.283   1.002   0.580
O15   0.632   -0.881  -0.452
H16   1.138   1.043   3.334
O17   -2.615  -1.966  -2.808
H18   0.108   0.890   0.454
H19   4.119   0.974   1.265
C20   -3.887  0.072   -1.729
S21   -2.549  -0.485  -2.794
H22   2.890   -0.455  2.670
H23   -4.818  -0.127  -2.255
H24   1.654   -1.424  1.868

Bonds of each atom but hydrogen, with their lengths:
C1: C3 1.338, H7 1.081, S21 1.769
C3: C1 1.338, H13 1.081, O15 1.342
N5: H2 1.010, C11 1.465, H16 1.012
C6: C10 1.494, C11 1.503, C14 1.334
C10: H4 1.092, C6 1.494, O15 1.429, H18 1.093
C11: N5 1.465, C6 1.503, H22 1.093, H24 1.090
C14: C6 1.334, H9 1.080, H19 1.081
O15: C3 1.342, C10 1.429
O17: S21 1.483
C20: H8 1.089, H12 1.089, S21 1.799, H23 1.088
S21: C1 1.769, O17 1.483, C20 1.799

Double bonds: C1=C3, C6=C14, O17=S21

C3=C1 E: O15 and S21 on opposite sides

SMILES: C=C(CN)CO/C=C/[S@](C)=O

Atoms in the order of the SMILES: C14, C6, C11, N5, C10, O15, C3, C1, S21, C20, O17

atom  x (Å)   y (Å)   z (Å)
C1    -2.202  -1.358  2.447
H2    0.911   2.374   2.770
C3    -1.730  -2.169  0.241
O4    1.166   0.888   1.272
C5    -1.395  -1.346  1.312
O6    -0.826  0.500   -1.282
C7    2.539   1.845   -2.986
C8    -3.328  -2.165  2.523
H9    0.801   -1.749  -0.038
C10   0.246   -1.647  -0.974
H11   -3.945  -2.164  3.409
H12   0.808   -2.149  -1.758
C13   -3.656  -2.975  1.437
C14   1.548   1.683   -1.857
C15   2.032   2.324   -0.565
H16   -3.097  -3.606  -0.547
C17   1.083   2.144   0.582
H18   2.628   2.152   2.152
C19   -2.862  -2.980  0.301
H20   2.165   1.371   -3.891
C21   1.564   2.077   1.960
H22   2.173   3.392   -0.747
H23   -0.544  -0.684  1.276
H24   0.063   2.471   0.416
H25   3.492   1.389   -2.723
O26   -1.010  -2.265  -0.918
O27   1.395   0.264   -1.640
C28   0.167   -0.174  -1.310
H29   -1.941  -0.716  3.279
H30   3.002   1.899   -0.295
H31   -4.530  -3.609  1.477
H32   2.703   2.902   -3.190
H33   0.574   2.085   -2.132

Bonds of each atom but hydrogen, with their lengths:
C1: C5 1.393, C8 1.387, H29 1.083
C3: C5 1.392, C19 1.394, O26 1.368
O4: C17 1.435, C21 1.430
C5: C1 1.393, C3 1.392, H23 1.079
O6: C28 1.200
C7: C14 1.511, H20 1.088, H25 1.089, H32 1.089
C8: C1 1.387, H11 1.080, C13 1.394
C10: H9 1.093, H12 1.087, O26 1.401, C28 1.513
C13: C8 1.394, C19 1.386, H31 1.080
C14: C7 1.511, C15 1.521, O27 1.444, H33 1.089
C15: C14 1.521, C17 1.500, H22 1.093, H30 1.093
C17: O4 1.435, C15 1.500, C21 1.461, H24 1.084
C19: C3 1.394, C13 1.386, H16 1.080
C21: H2 1.082, O4 1.430, C17 1.461, H18 1.084
O26: C3 1.368, C10 1.401
O27: C14 1.444, C28 1.345
C28: O6 1.200, C10 1.513, O27 1.345

Double bond: O6=C28
Aromatic bonds: C1:C5, C1:C8, C3:C5, C3:C19, C8:C13, C13:C19

C14 [C@H]: H33, C15, O27 anticlockwise seen from C7

SMILES: C[C@H](C[C@@H]1CO1)OC(=O)COc1ccccc1

Atoms in the order of the SMILES: C7, C14, C15, C17, C21, O4, O27, C28, O6, C10, O26, C3, C5, C1, C8, C13, C19

atom  x (Å)   y (Å)   z (Å)
O1    0.328   -3.060  1.349
H2    -1.303  0.486   -1.110
O3    -0.432  -0.846  2.585
H4    1.558   0.317   1.452
C5    -0.312  -0.771  1.192
H6    1.473   1.732   -0.465
C7    0.702   0.262   0.792
C8    -0.428  1.103   -1.270
C9    0.119   -2.112  0.632
H10   -1.187  1.913   -3.068
C11   0.645   1.053   -0.290
H12   0.482   2.510   -2.551
C13   -0.377  1.884   -2.356
H14   0.244   -2.167  -0.461
H15   -0.224  -1.760  2.823
H16   -1.286  -0.544  0.743

Bonds of each atom but hydrogen, with their lengths:
O1: C9 1.207
O3: C5 1.400, H15 0.967
C5: O3 1.400, C7 1.502, C9 1.516, H16 1.096
C7: H4 1.082, C5 1.502, C11 1.342
C8: H2 1.083, C11 1.454, C13 1.339
C9: O1 1.207, C5 1.516, H14 1.101
C11: H6 1.085, C7 1.342, C8 1.454
C13: C8 1.339, H10 1.079, H12 1.081

Double bonds: O1=C9, C7=C11, C8=C13

C5 [C@H]: H16, O3, C9 anticlockwise seen from C7
C11=C7 Z: C8 and C5 on the same side

SMILES: C=C/C=C\[C@H](O)C=O

Atoms in the order of the SMILES: C13, C8, C11, C7, C5, O3, C9, O1

atom  x (Å)   y (Å)   z (Å)
C1    0.220   0.359   -0.615
S2    -0.745  -2.240  0.100
O3    -0.912  0.647   -0.861
O4    -0.105  -3.460  0.605
C5    1.100   2.441   -1.240
F6    0.564   2.429   -2.444
H7    -0.748  -1.290  2.298
H8    -1.890  -0.432  1.192
O9    1.761   -1.316  0.170
C10   0.635   -1.007  -0.066
C11   -1.492  -1.392  1.511
F12   0.324   3.135   -0.427
O13   1.305   1.161   -0.765
H14   -2.296  -2.045  1.840
F15   2.283   3.010   -1.298

Bonds of each atom but hydrogen, with their lengths:
C1: O3 1.194, C10 1.530, O13 1.358
S2: O4 1.467, C10 1.858, C11 1.808
O3: C1 1.194
O4: S2 1.467
C5: F6 1.318, F12 1.321, O13 1.381, F15 1.314
F6: C5 1.318
O9: C10 1.191
C10: C1 1.530, S2 1.858, O9 1.191
C11: S2 1.808, H7 1.088, H8 1.087, H14 1.087
F12: C5 1.321
O13: C1 1.358, C5 1.381
F15: C5 1.314

Double bonds: C1=O3, S2=O4, O9=C10

SMILES: C[S@](=O)C(=O)C(=O)OC(F)(F)F

Atoms in the order of the SMILES: C11, S2, O4, C10, O9, C1, O3, O13, C5, F6, F12, F15

atom  x (Å)   y (Å)   z (Å)
O1    -0.772  -1.824  -1.985
C2    2.387   1.334   0.652
H3    0.018   -2.320  -1.754
C4    0.428   -0.142  -0.019
O5    0.650   0.727   2.177
H6    -1.829  -2.487  -0.317
H7    3.202   1.502   2.489
H8    2.165   1.980   -0.202
C9    -0.732  -0.766  0.214
N10   3.041   2.100   1.688
H11   2.409   2.817   2.021
H12   -1.166  -0.679  1.205
C13   -1.494  -1.554  -0.789
H14   3.069   0.570   0.270
H15   -3.826  -0.261  -0.124
H16   -3.858  -1.465  -2.216
H17   -2.629  0.616   -2.033
H18   0.892   -0.178  -0.997
C19   1.096   0.639   1.050
Si20  -3.050  -0.608  -1.330

Bonds of each atom but hydrogen, with their lengths:
O1: H3 0.961, C13 1.423
C2: H8 1.094, N10 1.445, H14 1.093, C19 1.519
C4: C9 1.338, H18 1.083, C19 1.483
O5: C19 1.215
C9: C4 1.338, H12 1.085, C13 1.486
N10: C2 1.445, H7 1.012, H11 1.012
C13: O1 1.423, H6 1.098, C9 1.486, Si20 1.900
C19: C2 1.519, C4 1.483, O5 1.215
Si20: C13 1.900, H15 1.475, H16 1.474, H17 1.473

Double bonds: C4=C9, O5=C19

C13 [C@H]: H6, O1, Si20 anticlockwise seen from C9
C4=C9 E: C19 and C13 on opposite sides

SMILES: NCC(=O)/C=C/[C@H](O)[SiH3]

Atoms in the order of the SMILES: N10, C2, C19, O5, C4, C9, C13, O1, Si20

atom  x (Å)   y (Å)   z (Å)
O1    -0.996  -1.723  -1.409
H2    -0.072  -2.370  0.399
H3    -2.241  -0.304  -0.445
H4    -1.423  1.703   0.764
H5    1.328   -0.835  -1.308
N6    3.746   3.941   0.472
C7    -0.152  0.319   -0.276
C8    1.132   0.078   -0.766
C9    1.861   2.198   0.111
H10   0.371   3.370   1.118
F11   -2.403  -2.783  1.705
F12   -1.928  -4.224  0.135
C13   0.577   2.448   0.595
H14   3.133   0.834   -0.952
C15   -1.226  -0.689  -0.448
C16   -0.425  1.509   0.395
C17   -2.194  -2.918  0.371
C18   2.137   1.012   -0.574
C19   -1.023  -2.081  -0.034
C20   2.902   3.164   0.312
H21   -3.105  -2.648  -0.163

Bonds of each atom but hydrogen, with their lengths:
O1: C15 1.430, C19 1.421
N6: C20 1.158
C7: C8 1.395, C15 1.483, C16 1.393
C8: H5 1.080, C7 1.395, C18 1.385
C9: C13 1.395, C18 1.397, C20 1.434
F11: C17 1.357
F12: C17 1.354
C13: C9 1.395, H10 1.080, C16 1.388
C15: O1 1.430, H3 1.086, C7 1.483, C19 1.466
C16: H4 1.082, C7 1.393, C13 1.388
C17: F11 1.357, F12 1.354, C19 1.495, H21 1.090
C18: C8 1.385, C9 1.397, H14 1.080
C19: O1 1.421, H2 1.084, C15 1.466, C17 1.495
C20: N6 1.158, C9 1.434

Triple bond: N6#C20
Aromatic bonds: C7:C8, C7:C16, C8:C18, C9:C13, C9:C18, C13:C16

SMILES: N#Cc1ccc([C@H]2O[C@@H]2C(F)F)cc1

Atoms in the order of the SMILES: N6, C20, C9, C13, C16, C7, C15, O1, C19, C17, F12, F11, C8, C18